## Bonds broken and formed, calculated (gas phase, 298.15 K, bond dissociation enthalpies in kJ/mol, machine-learned potential, ±1.9 kJ/mol)

CC(C(=O)O)N(C)C + O (water) -> CN(C)C(CO)C(=O)O + [H][H] (hydrogen)
Broken: C-H in CC(C(=O)O)N(C)C 427.0, O-H in O (water) 496.4
Formed: C-O in CN(C)C(CO)C(=O)O 401.7, H-H in [H][H] (hydrogen) 435.4
ΔH = 923.4 - 837.1 = 86.3 kJ/mol

FCC1CCN1 + C (methane) -> CCF + C1CNC1
Broken: C-C in FCC1CCN1 373.4, C-H in C (methane) 438.0
Formed: C-C in CCF 388.2, C-H in C1CNC1 397.2
ΔH = 811.4 - 785.4 = 26.0 kJ/mol